## Conformers (calculated, isolated molecules, atoms numbered as in the SMILES, hydrogens last, machine-learned potential, ±0.4 kJ/mol)

### COC(=O)[C@@]1(C)CCCC[C@@]1(/C=N/C1CC1)S(C)(=O)=O

| conformer | shape | energy above the lowest (kJ/mol) |
| --- | --- | --- |
| 1 | C1-O2-C3-O4 8°; O2-C3-C5-C6 -143°; C10-C11-C12-N13 15°; C12-N13-C14-C15 147°; C10-C11-S17-C18 -52°; C3 on C5 equatorial; C6 on C5 axial; C12 on C11 equatorial; S17 on C11 axial | 0.0 |
| 2 | C1-O2-C3-O4 4°; O2-C3-C5-C6 -94°; C10-C11-C12-N13 19°; C12-N13-C14-C15 -142°; C10-C11-S17-C18 -133°; C3 on C5 equatorial; C6 on C5 axial; C12 on C11 equatorial; S17 on C11 axial | 3.5 |
| 3 | C1-O2-C3-O4 -9°; O2-C3-C5-C6 49°; C10-C11-C12-N13 12°; C12-N13-C14-C15 147°; C10-C11-S17-C18 -52°; C3 on C5 equatorial; C6 on C5 axial; C12 on C11 equatorial; S17 on C11 axial | 5.5 |
| 4 | C1-O2-C3-O4 8°; O2-C3-C5-C6 -143°; C10-C11-C12-N13 12°; C12-N13-C14-C15 20°; C10-C11-S17-C18 -52°; C3 on C5 equatorial; C6 on C5 axial; C12 on C11 equatorial; S17 on C11 axial | 12.4 |

### COC(=O)[C@@]1(C)CCCC[C@@]1(/C=N\C1CC1)S(C)(=O)=O

| conformer | shape | energy above the lowest (kJ/mol) |
| --- | --- | --- |
| 1 | C1-O2-C3-O4 4°; O2-C3-C5-C6 -89°; C10-C11-C12-N13 52°; C12-N13-C14-C15 -142°; C10-C11-S17-C18 -134°; C3 on C5 equatorial; C6 on C5 axial; C12 on C11 equatorial; S17 on C11 axial | 0.0 |
| 2 | C1-O2-C3-O4 -6°; O2-C3-C5-C6 -15°; C10-C11-C12-N13 57°; C12-N13-C14-C15 149°; C10-C11-S17-C18 -140°; C3 on C5 axial; C6 on C5 equatorial; C12 on C11 axial; S17 on C11 equatorial | 7.5 |
| 3 | C1-O2-C3-O4 9°; O2-C3-C5-C6 -143°; C10-C11-C12-N13 21°; C12-N13-C14-C15 -147°; C10-C11-S17-C18 -61°; C3 on C5 equatorial; C6 on C5 axial; C12 on C11 equatorial; S17 on C11 axial | 14.8 |
| 4 | C1-O2-C3-O4 -9°; O2-C3-C5-C6 58°; C10-C11-C12-N13 -36°; C12-N13-C14-C15 -158°; C10-C11-S17-C18 -60°; C3 on C5 equatorial; C6 on C5 axial; C12 on C11 equatorial; S17 on C11 axial | 23.7 |

### COC(=O)[C@@]1(C)CCCC[C@]1(/C=N/C1CC1)S(C)(=O)=O

| conformer | shape | energy above the lowest (kJ/mol) |
| --- | --- | --- |
| 1 | C1-O2-C3-O4 -7°; O2-C3-C5-C6 6°; C10-C11-C12-N13 -17°; C12-N13-C14-C15 144°; C10-C11-S17-C18 72°; C3 on C5 equatorial; C6 on C5 axial; C12 on C11 axial; S17 on C11 equatorial | 0.0 |
| 2 | C1-O2-C3-O4 -8°; O2-C3-C5-C6 11°; C10-C11-C12-N13 -20°; C12-N13-C14-C15 -149°; C10-C11-S17-C18 66°; C3 on C5 equatorial; C6 on C5 axial; C12 on C11 axial; S17 on C11 equatorial | 0.1 |

### COC(=O)[C@@]1(C)CCCC[C@]1(/C=N\C1CC1)S(C)(=O)=O

| conformer | shape | energy above the lowest (kJ/mol) |
| --- | --- | --- |
| 1 | C1-O2-C3-O4 0°; O2-C3-C5-C6 -120°; C10-C11-C12-N13 -37°; C12-N13-C14-C15 -162°; C10-C11-S17-C18 160°; C3 on C5 equatorial; C6 on C5 axial; C12 on C11 axial; S17 on C11 equatorial | 0.0 |
| 2 | C1-O2-C3-O4 1°; O2-C3-C5-C6 28°; C10-C11-C12-N13 -38°; C12-N13-C14-C15 131°; C10-C11-S17-C18 166°; C3 on C5 equatorial; C6 on C5 axial; C12 on C11 axial; S17 on C11 equatorial | 0.9 |
| 3 | C1-O2-C3-O4 1°; O2-C3-C5-C6 31°; C10-C11-C12-N13 -39°; C12-N13-C14-C15 -160°; C10-C11-S17-C18 163°; C3 on C5 equatorial; C6 on C5 axial; C12 on C11 axial; S17 on C11 equatorial | 1.0 |
| 4 | C1-O2-C3-O4 -5°; O2-C3-C5-C6 4°; C10-C11-C12-N13 -157°; C12-N13-C14-C15 -150°; C10-C11-S17-C18 81°; C3 on C5 equatorial; C6 on C5 axial; C12 on C11 axial; S17 on C11 equatorial | 4.6 |

### C=CC[P@@](C)c1cc(OCC)ccc1Sc1ccc2ccsc2c1

| conformer | shape | energy above the lowest (kJ/mol) |
| --- | --- | --- |
| 1 | C1-C2-C3-P4 107°; C2-C3-P4-C5 -58°; C3-P4-C6-C7 -103°; C7-C8-O9-C10 0°; C8-O9-C10-C11 180° | 0.0 |
| 2 | C1-C2-C3-P4 -113°; C2-C3-P4-C5 74°; C3-P4-C6-C7 -107°; C7-C8-O9-C10 179°; C8-O9-C10-C11 180° | 3.5 |
| 3 | C1-C2-C3-P4 128°; C2-C3-P4-C5 173°; C3-P4-C6-C7 122°; C7-C8-O9-C10 -2°; C8-O9-C10-C11 -179° | 8.5 |
| 4 | C1-C2-C3-P4 -2°; C2-C3-P4-C5 -178°; C3-P4-C6-C7 -3°; C7-C8-O9-C10 -178°; C8-O9-C10-C11 79° | 9.7 |
| 5 | C1-C2-C3-P4 -9°; C2-C3-P4-C5 -174°; C3-P4-C6-C7 131°; C7-C8-O9-C10 -179°; C8-O9-C10-C11 179° | 12.6 |

### CS(=O)(=O)[C@@]1(S)CC[C@@H]2SCN[C@@H](OC(F)(F)F)[C@@]2(Cl)O1

| conformer | shape | energy above the lowest (kJ/mol) |
| --- | --- | --- |
| 1 | C1-S2-C5-S6 64°; S2-C5-S6-H25 47°; N12-C13-O14-C15 -105°; C13-O14-C15-F16 58°; S2 on C5 equatorial; S6 on C5 axial; S10 on C9 equatorial; C13 on C19 equatorial; Cl20 on C19 axial; C8 on C9 equatorial; O14 on C13 axial; Cl20 on C19 axial; O21 on C19 equatorial | 0.0 |
| 2 | C1-S2-C5-S6 166°; S2-C5-S6-H25 -59°; N12-C13-O14-C15 -97°; C13-O14-C15-F16 -62°; S2 on C5 equatorial; S6 on C5 axial; S10 on C9 equatorial; C13 on C19 equatorial; Cl20 on C19 axial; C8 on C9 equatorial; O14 on C13 axial; Cl20 on C19 axial; O21 on C19 equatorial | 7.0 |
| 3 | C1-S2-C5-S6 62°; S2-C5-S6-H25 -92°; N12-C13-O14-C15 -107°; C13-O14-C15-F16 177° | 8.0 |
| 4 | C1-S2-C5-S6 67°; S2-C5-S6-H25 -148°; N12-C13-O14-C15 -104°; C13-O14-C15-F16 178° | 10.2 |
| 5 | C1-S2-C5-S6 69°; S2-C5-S6-H25 -159°; N12-C13-O14-C15 -98°; C13-O14-C15-F16 55° | 13.0 |